Bond dissociation enthalpy by substituent (calculated, isolated molecules, 298.15 K, ±0.03 eV)

substituent	molecule	product	bond dissociation enthalpy (eV)
isopropyl	COP(=O)(OC)OC(C)CCC(C)C	COP(=O)(OC)OC(C)[CH]CC(C)C + [H]	4.315
tert-butyl	COP(=O)(OC)OC(C)CCC(C)(C)C	COP(=O)(OC)OC(C)[CH]CC(C)(C)C + [H]	4.237
nitro	COP(=O)(OC)OC(C)CC[N+](=O)[O-]	COP(=O)(OC)OC(C)[CH]C[N+](=O)[O-] + [H]	4.366
hydroxy	COP(=O)(OC)OC(C)CCO	COP(=O)(OC)OC(C)[CH]CO + [H]	4.364
cyclopropyl	COP(=O)(OC)OC(C)CCC1CC1	COP(=O)(OC)OC(C)[CH]CC1CC1 + [H]	4.323
ethynyl	C#CCCC(C)OP(=O)(OC)OC	C#CC[CH]C(C)OP(=O)(OC)OC + [H]	4.387
H	CCC(C)OP(=O)(OC)OC	C[CH]C(C)OP(=O)(OC)OC + [H]	4.328
carboxy	COP(=O)(OC)OC(C)CCC(=O)O	COP(=O)(OC)OC(C)[CH]CC(=O)O + [H]	4.278